Heats of reaction (calculated, isolated molecules, 298.15 K, ±2 to 5 kJ/mol):

reaction: heat of reaction (kJ/mol)
CCc1ccc(CO)s1 + nitric acid, O[N+](=O)[O-] → CCc1sc(CO)cc1[N+](=O)[O-] + water, O: -124.3
CCc1ccc(CO)s1 + nitric acid, O[N+](=O)[O-] → CCc1cc([N+](=O)[O-])c(CO)s1 + water, O: -129.4
CCc1ccc(CO)s1 + chlorine, ClCl → OCc1ccc(CCCl)s1 + hydrogen chloride, Cl: -118.0
CCc1ccc(CO)s1 + chlorine, ClCl → CCc1cc(Cl)c(CO)s1 + hydrogen chloride, Cl: -119.1
CC(C)(C)CC=Cc1cccc(C(F)(F)F)c1 + hydrogen bromide, Br → CC(C)(C)CC(Br)Cc1cccc(C(F)(F)F)c1: -55.9
CC(C)(C)CC=Cc1cccc(C(F)(F)F)c1 + water, O → CC(C)(C)CC(O)Cc1cccc(C(F)(F)F)c1: -26.4
CC(C)(C)CC=Cc1cccc(C(F)(F)F)c1 + bromine, BrBr → CC(C)(C)CC(Br)C(Br)c1cccc(C(F)(F)F)c1: -97.8
CC(C)(C)CC=Cc1cccc(C(F)(F)F)c1 + water, O → CC(C)(C)CCC(O)c1cccc(C(F)(F)F)c1: -27.9
N#CC1COCSC1 + chlorine, ClCl → N#CC1COCSC1Cl + hydrogen chloride, Cl: -116.9
N#CC1COCSC1 + water, O → NC(=O)C1COCSC1: -87.4
N#CC1COCSC1 + chlorine, ClCl → N#CC1(Cl)COCSC1 + hydrogen chloride, Cl: -112.5
N#CC1COCSC1 + methane, C → hydrogen cyanide, C#N + CC1COCSC1: 23.8
N#CCC(=O)NCC(N)=O + water, O → N#CCC(=O)O + NCC(N)=O: 36.6
N#CCC(=O)NCC(N)=O + chlorine, ClCl → N#CCC(=O)NC(Cl)C(N)=O + hydrogen chloride, Cl: -115.4
N#CCC(=O)NCC(N)=O + water, O → ammonia, N + N#CCC(=O)NCC(=O)O: 9.1
N#CCC(=O)NCC(N)=O + methane, C → acetonitrile, CC#N + CC(=O)NCC(N)=O: -3.8
CNc1cc(CCO)ncc1OCC(F)(OC)C(=O)OC + chlorine, ClCl → CNc1cc(CCO)nc(Cl)c1OCC(F)(OC)C(=O)OC + hydrogen chloride, Cl: -113.3
CNc1cc(CCO)ncc1OCC(F)(OC)C(=O)OC + chlorine, ClCl → CNc1c(OCC(F)(OC)C(=O)OC)cnc(CCO)c1Cl + hydrogen chloride, Cl: -107.6
CNc1cc(CCO)ncc1OCC(F)(OC)C(=O)OC + water, O → CNc1cc(CCO)ncc1OCC(F)(OC)C(=O)O + methanol, CO: 23.9
CNc1cc(CCO)ncc1OCC(F)(OC)C(=O)OC + chlorine, ClCl → CNc1cc(C(Cl)CO)ncc1OCC(F)(OC)C(=O)OC + hydrogen chloride, Cl: -119.8